Computed acidities (gas phase, 298.15 K, ±0.5 kcal/mol):

CN(C)c1cc(CO)ccn1:

| ion formed | atom | deprotonation enthalpy (kcal/mol) |
| --- | --- | --- |
| CN(C)c1cc(C[O-])ccn1 | O | 365.0 |

CN(C)c1cc(S(C)(=O)=O)ccn1:

| ion formed | atom | deprotonation enthalpy (kcal/mol) |
| --- | --- | --- |
| [CH2-]S(=O)(=O)c1ccnc(N(C)C)c1 | C | 359.8 |

CN(C)c1cc(S)ccn1:

| ion formed | atom | deprotonation enthalpy (kcal/mol) |
| --- | --- | --- |
| CN(C)c1cc([S-])ccn1 | S | 334.9 |